Bonds broken and formed, calculated (isolated molecules, 298.15 K, bond dissociation enthalpies in kJ/mol, from a machine-learned potential, ±2 kJ/mol)

C=CCCOC(=O)CC(C)=O + chloromethane, CCl → CCCOC(=O)CC(C)=O + vinyl chloride, C=CCl
Broken: C-C in C=CCCOC(=O)CC(C)=O 424.1, C-Cl in chloromethane, CCl 349.7
Formed: C-C in CCCOC(=O)CC(C)=O 381.6, C-Cl in vinyl chloride, C=CCl 396.0
ΔH = 773.8 - 777.6 = -3.8 kJ/mol